Calculated forces (±0.009 eV/Å), one bond to hydrogen stretched or pressed. Atoms in the order of the SMILES, hydrogens last

molecule	bond	relaxed length (Å)	length (Å)	force on H, away from its neighbour (eV/Å)	energy above the relaxed shape (eV)
O=C(CCc1ccccc1)OCC(F)(F)F	C6–H21	1.09	1.30	-4.19	0.55
O=C(O)[C@@H]1CN1c1ccc(Cl)cc1	C8–H18	1.08	0.99	3.93	0.16
O=CC(=O)c1cccs1	C6–H11	1.08	0.95	6.92	0.40
C[S@@](=O)c1ccnc(C(=O)O)n1	C5–H16	1.07	1.19	-2.86	0.17